Calculated proton affinities (isolated molecules, 298.15 K, machine-learned potential, ±0.6 kcal/mol):

COc1ccc(CC(O)CF)cc1:

ion formed	atom	proton affinity (kcal/mol)
COc1ccc(CC([OH2+])CF)cc1	O	196.7
C[OH+]c1ccc(CC(O)CF)cc1	O	189.6

Cc1ccc(CS)cc1:

ion formed	atom	proton affinity (kcal/mol)
Cc1ccc(C[SH2+])cc1	S	194.6

CN(c1ccccc1)c1ccc2ccccc2n1:

ion formed	atom	proton affinity (kcal/mol)
CN(c1ccccc1)c1ccc2ccccc2[nH+]1	N	240.3
C[NH+](c1ccccc1)c1ccc2ccccc2n1	N	222.0

N#CC1=CC1:

ion formed	atom	proton affinity (kcal/mol)
[NH+]#CC1=CC1	N	187.4

COC(=O)C1CCCCC1NC(C)=O:

ion formed	atom	proton affinity (kcal/mol)
COC(=O)C1CCCCC1NC(C)=[OH+]	O	227.8

CC(C)C1COC(C(C)(C)C)C1:

ion formed	atom	proton affinity (kcal/mol)
CC(C)C1C[OH+]C(C(C)(C)C)C1	O	206.0

O=C(Nc1nnn[nH]1)c1ccnc(CCO)n1:

ion formed	atom	proton affinity (kcal/mol)
O=C(Nc1nnn[nH]1)c1cc[nH+]c(CCO)n1	N	214.4
O=C(Nc1[nH]nn[nH+]1)c1ccnc(CCO)n1	N	214.3
O=C(Nc1n[nH+]n[nH]1)c1ccnc(CCO)n1	N	212.0
O=C(Nc1nnn[nH]1)c1ccnc(CCO)[nH+]1	N	210.7
OCCc1nccc(C(=[OH+])Nc2nnn[nH]2)n1	O	203.2
O=C(Nc1nn[nH+][nH]1)c1ccnc(CCO)n1	N	200.5

N#CC=CCC(N)=O:

ion formed	atom	proton affinity (kcal/mol)
N#CC=CCC(N)=[OH+]	O	206.4
[NH+]#CC=CCC(N)=O	N	194.5

CSCC(C)C(=O)O:

ion formed	atom	proton affinity (kcal/mol)
CSCC(C)C(O)=[OH+]	O	205.5
C[SH+]CC(C)C(=O)O	S	201.4

O=C(Nc1ccsc1)c1cccnn1:

ion formed	atom	proton affinity (kcal/mol)
O=C(Nc1ccsc1)c1cccn[nH+]1	N	215.6
O=C(Nc1ccsc1)c1ccc[nH+]n1	N	214.3
[OH+]=C(Nc1ccsc1)c1cccnn1	O	210.2